## Isomers (computed, gas phase, 298.15 K)

### C5H4F3N3O (±0.5 kcal/mol)

{"isomer": "N#CC[C@@](N)(C#N)OC(F)(F)F", "relative_enthalpy_kcal_per_mol": 0.0}
{"isomer": "N#CC(N)(C#N)COC(F)(F)F", "relative_enthalpy_kcal_per_mol": 7.8}

### C7H7N3O2 (±0.5 kcal/mol)

{"isomer": "NC(=O)c1cccnc1C(N)=O", "relative_enthalpy_kcal_per_mol": 0.0}
{"isomer": "CC(=O)c1ncc(C(N)=O)cn1", "relative_enthalpy_kcal_per_mol": 21.8}
{"isomer": "CC(=O)Nc1cnc(C=O)cn1", "relative_enthalpy_kcal_per_mol": 24.8}
{"isomer": "CC(=O)Nc1cnc(C=O)nc1", "relative_enthalpy_kcal_per_mol": 30.3}
{"isomer": "O=[N+]([O-])c1cnc(C2CC2)cn1", "relative_enthalpy_kcal_per_mol": 116.4}

### C12H17N3O4S (±0.3 kcal/mol)

{"isomer": "NC(=O)[C@@](/C=N/O)(CO)[C@H]1C[C@@H]([C@@H](O)c2nccs2)C1", "relative_enthalpy_kcal_per_mol": 0.0}
{"isomer": "NC(=O)[C@@](/C=N/O)(CO)[C@H]1C[C@@H]([C@H](O)c2nccs2)C1", "relative_enthalpy_kcal_per_mol": 0.8}
{"isomer": "NC(=O)[C@@](/C=N/O)(CO)[C@H]1C[C@H]([C@@H](O)c2nccs2)C1", "relative_enthalpy_kcal_per_mol": 1.0}
{"isomer": "NC(=O)[C@@](/C=N/O)(CO)[C@H]1C[C@H]([C@H](O)c2nccs2)C1", "relative_enthalpy_kcal_per_mol": 2.6}

### C8H16N6 (±0.2 kcal/mol)

{"isomer": "C[C@@H](c1cnn[nH]1)[C@H]1CN[C@H](N)NC1", "relative_enthalpy_kcal_per_mol": 0.0}
{"isomer": "C[C@@H](c1cnn[nH]1)[C@H]1CN[C@@H](N)NC1", "relative_enthalpy_kcal_per_mol": 2.4}

### C10H11NO2 (±0.6 kcal/mol)

{"isomer": "OCc1cc2cccc(CO)c2[nH]1", "relative_enthalpy_kcal_per_mol": 0.0}
{"isomer": "C=CCc1ncccc1CC(=O)O", "relative_enthalpy_kcal_per_mol": 0.8}
{"isomer": "COc1cc2cccc(CO)c2[nH]1", "relative_enthalpy_kcal_per_mol": 7.3}
{"isomer": "COc1cccc2cc(CO)[nH]c12", "relative_enthalpy_kcal_per_mol": 8.7}
{"isomer": "COc1cc2cccc(OC)c2[nH]1", "relative_enthalpy_kcal_per_mol": 16.4}
{"isomer": "CN(C)c1ccc(-c2ccco2)o1", "relative_enthalpy_kcal_per_mol": 36.0}

### C7H14F3NO3 (±0.6 kcal/mol)

{"isomer": "COC(CN(C)C)(OC)OC(F)(F)F", "relative_enthalpy_kcal_per_mol": 0.0}
{"isomer": "COC(COC(F)(F)F)(OC)N(C)C", "relative_enthalpy_kcal_per_mol": 0.8}

### C18H24N4 (±0.3 kcal/mol)

{"isomer": "C#C[C@@H]1C[C@@H](N(C#C)Cc2cn[nH]n2)CC[C@H]2CCCC[C@H]21", "relative_enthalpy_kcal_per_mol": 0.0}
{"isomer": "C#C[C@@H]1C[C@@H](N(C#C)Cc2cn[nH]n2)CC[C@@H]2CCCC[C@H]21", "relative_enthalpy_kcal_per_mol": 0.0}
{"isomer": "C#C[C@@H]1C[C@H](N(C#C)Cc2cn[nH]n2)CC[C@@H]2CCCC[C@@H]21", "relative_enthalpy_kcal_per_mol": 1.2}
{"isomer": "C#C[C@@H]1C[C@@H](N(C#C)Cc2cn[nH]n2)CC[C@@H]2CCCC[C@@H]21", "relative_enthalpy_kcal_per_mol": 1.3}

### C13H17NO2Si (±0.7 kcal/mol)

{"isomer": "C[Si](C)(C)C[C@@H](C(=O)O)c1ccc(C#N)cc1", "relative_enthalpy_kcal_per_mol": 0.0}
{"isomer": "COc1ccc(-c2cc([Si](C)(C)C)no2)cc1", "relative_enthalpy_kcal_per_mol": 48.4}